Distorted molecules: calculated positions (Å) and forces (eV/Å, ±0.009); atoms in the order of the SMILES, hydrogens last

C=C[C@@H](Cl)N/C=C\c1ccco1

Energy above the relaxed shape: 0.687 eV

C1: at (-0.908, 3.490, 2.274); force (0.012, 0.013, 0.081)
C2: at (-0.156, 2.611, 1.618); force (0.014, 0.059, -0.023)
C3: at (-0.384, 2.252, 0.193); force (0.076, -0.082, 0.322)
Cl4: at (1.003, 3.017, -0.789); force (0.057, 0.053, -0.044)
N5: at (-0.457, 0.862, 0.006); force (-1.277, 0.854, -1.669)
C6: at (-0.930, 0.438, -1.288); force (5.990, -7.924, 5.519)
C7: at (-0.628, -0.885, -1.684); force (-1.184, 2.719, -0.246)
C8: at (0.143, -1.923, -1.050); force (-0.129, 0.572, 0.164)
C9: at (0.438, -3.199, -1.432); force (0.010, -0.072, -0.033)
C10: at (1.259, -3.758, -0.405); force (-0.033, 0.038, -0.015)
C11: at (1.406, -2.790, 0.530); force (-0.036, 0.055, -0.037)
O12: at (0.734, -1.662, 0.160); force (0.061, -0.076, 0.056)
H13: at (-1.730, 3.998, 1.789); force (-0.008, 0.006, -0.010)
H14: at (-0.716, 3.726, 3.311); force (-0.018, -0.010, -0.038)
H15: at (0.676, 2.115, 2.103); force (0.002, 0.005, -0.004)
H16: at (-1.266, 2.737, -0.214); force (0.006, 0.020, 0.016)
H17: at (0.230, 0.312, 0.499); force (-0.036, -0.198, -0.399)
H18: at (-1.445, 1.044, -1.810); force (-3.546, 4.239, -3.536)
H19: at (-1.055, -1.145, -2.640); force (0.043, -0.254, -0.085)
H20: at (0.108, -3.673, -2.339); force (-0.003, -0.005, -0.012)
H21: at (1.681, -4.745, -0.367); force (0.001, -0.010, -0.009)
H22: at (1.929, -2.737, 1.467); force (-0.003, -0.005, 0.001)

O=CC[C@@H](N=O)c1ccc([N+](=O)[O-])cc1

Energy above the relaxed shape: 10.965 eV

O1: at (-0.182, 2.044, 3.788); force (-0.259, 0.577, -1.054)
C2: at (0.698, 1.268, 3.501); force (0.343, 0.613, 8.007)
C3: at (0.799, 0.348, 2.516); force (-1.648, -1.395, -9.383)
C4: at (-0.155, 1.127, 1.219); force (6.367, -1.418, -1.625)
N5: at (0.594, 2.474, 0.710); force (3.032, -0.468, 3.339)
O6: at (1.634, 2.753, 1.431); force (-4.311, -1.358, -2.888)
C7: at (-0.477, 0.271, 0.005); force (34.059, 12.311, 14.122)
C8: at (0.786, -0.012, -0.717); force (4.178, -2.385, -4.170)
C9: at (0.983, -0.806, -1.953); force (-11.887, 2.541, 7.897)
C10: at (-0.473, -1.456, -2.352); force (4.652, 6.258, 3.781)
N11: at (-0.541, -1.975, -3.564); force (-0.496, -8.841, -4.856)
O12: at (-1.601, -2.602, -3.930); force (0.147, 2.631, 0.640)
O13: at (0.516, -2.451, -4.085); force (-0.038, 2.387, 0.426)
C14: at (-1.522, -0.929, -1.713); force (-1.673, -0.916, 1.469)
C15: at (-1.332, -0.115, -0.479); force (-34.366, -12.498, -15.418)
H16: at (1.374, 0.964, 4.407); force (-0.036, 0.945, -1.236)
H17: at (1.812, 0.151, 2.087); force (-0.797, 0.238, 0.648)
H18: at (0.182, -0.554, 2.384); force (0.348, 0.041, 1.516)
H19: at (-1.051, 1.370, 1.482); force (-5.193, 2.258, 2.863)
H20: at (1.780, 0.380, -0.428); force (-0.901, 0.175, 0.460)
H21: at (1.654, -1.128, -2.525); force (6.257, -1.888, -4.017)
H22: at (-2.528, -1.347, -1.980); force (0.899, 1.005, 0.258)
H23: at (-2.369, 0.189, -0.028); force (1.321, -0.811, -0.778)

C#CCCC(=O)SCCC(=O)O

Energy above the relaxed shape: 1.258 eV

C1: at (-3.928, -3.439, 0.734); force (-1.669, -2.710, 0.513)
C2: at (-3.418, -2.396, 0.547); force (0.092, 0.093, -0.524)
C3: at (-2.699, -1.254, 0.273); force (3.263, 2.447, -3.249)
C4: at (-1.273, -1.302, 0.881); force (-3.266, 5.611, 1.737)
C5: at (-0.590, 0.109, 0.646); force (0.485, -0.831, -0.562)
O6: at (-1.070, 1.118, 0.162); force (-0.096, -1.184, 0.664)
S7: at (1.140, -0.021, 1.082); force (-0.018, 1.171, -0.063)
C8: at (1.616, 1.747, 0.701); force (1.412, -1.728, 0.837)
C9: at (1.927, 1.903, -0.741); force (-2.835, 1.521, -0.746)
C10: at (3.056, 1.223, -1.249); force (4.794, -2.958, 0.575)
O11: at (3.976, 0.715, -0.602); force (-1.373, 0.811, 0.377)
O12: at (3.161, 1.115, -2.559); force (-0.713, 0.331, -1.766)
H13: at (-4.490, -4.325, 0.860); force (0.009, -0.175, 0.117)
H14: at (-2.502, -1.019, -0.922); force (-0.893, -0.835, 2.819)
H15: at (-3.197, -0.388, 0.639); force (-0.332, 0.828, 0.252)
H16: at (-0.707, -2.042, 0.566); force (2.681, -3.389, -1.817)
H17: at (-1.340, -1.378, 1.969); force (-0.075, -0.113, 0.004)
H18: at (0.821, 2.347, 1.043); force (-0.913, 0.679, 0.121)
H19: at (2.514, 1.957, 1.298); force (-0.315, -0.223, -0.059)
H20: at (1.065, 1.652, -1.367); force (-0.027, -0.237, 0.181)
H21: at (2.046, 2.945, -1.011); force (0.239, 0.546, 0.169)
H22: at (3.978, 0.619, -2.756); force (-0.449, 0.345, 0.420)

O=C1[C@H](C2CC2)CC[C@@H]1O

Energy above the relaxed shape: 5.982 eV

O1: at (-0.679, -0.658, 2.117); force (0.860, -9.233, 12.681)
C2: at (-0.757, -0.095, 1.207); force (-0.103, 12.296, -13.680)
C3: at (-0.419, -0.264, -0.311); force (-4.570, -3.505, -0.552)
C4: at (0.855, -0.984, -0.454); force (1.594, 4.932, 4.786)
C5: at (1.152, -2.572, -0.170); force (-6.287, 4.198, -4.013)
C6: at (1.120, -1.844, -1.431); force (4.394, -3.696, -10.840)
C7: at (-0.522, 1.179, -0.979); force (-1.409, -5.747, -3.380)
C8: at (-0.249, 2.030, 0.061); force (4.476, 6.459, 2.750)
C9: at (-0.928, 1.537, 1.188); force (-5.096, -0.584, 5.823)
O10: at (-0.597, 2.194, 2.584); force (-0.220, -4.656, -0.848)
H11: at (-1.307, -1.013, -0.775); force (2.111, 1.843, 1.073)
H12: at (1.694, -0.216, -0.163); force (-1.154, -1.828, -0.416)
H13: at (0.210, -2.926, 0.038); force (-1.646, -1.482, 0.874)
H14: at (1.879, -2.741, 0.396); force (6.096, -1.564, 4.064)
H15: at (0.382, -2.089, -2.405); force (1.580, 0.451, 3.109)
H16: at (2.248, -1.699, -2.017); force (-3.112, -0.477, 1.714)
H17: at (0.149, 1.061, -1.810); force (0.429, 0.817, -0.470)
H18: at (-1.550, 1.349, -1.397); force (0.854, -0.341, 0.428)
H19: at (0.863, 2.092, 0.474); force (-1.708, -0.008, -1.491)
H20: at (-0.606, 3.065, -0.183); force (0.796, -0.558, 0.372)
H21: at (-2.109, 1.732, 1.059); force (2.245, -0.512, 0.321)
H22: at (-0.564, 1.312, 3.217); force (-0.129, 3.192, -2.309)

CC(=O)[C@@H](O)/C=C\C(=O)c1ccc(C)cc1

Energy above the relaxed shape: 4.965 eV

C1: at (2.507, 3.363, -0.151); force (4.597, -0.123, -8.565)
C2: at (3.587, 2.478, 0.127); force (2.019, -2.795, 2.295)
O3: at (4.769, 2.727, 0.374); force (-1.632, 0.565, -0.900)
C4: at (3.220, 0.950, 0.308); force (4.618, -0.890, -6.363)
O5: at (4.438, 0.204, 0.540); force (-4.703, -3.827, 0.507)
C6: at (2.319, 0.644, 1.279); force (-3.630, -1.438, 5.838)
C7: at (1.012, 0.288, 1.206); force (1.398, -0.113, -2.929)
C8: at (0.331, 0.084, -0.139); force (0.160, 5.302, -1.437)
O9: at (0.677, 0.886, -1.116); force (-0.720, -3.393, 3.025)
C10: at (-1.016, -0.557, -0.180); force (4.464, 0.650, 0.627)
C11: at (-1.788, -0.313, -1.226); force (-0.249, 0.937, -1.809)
C12: at (-2.911, -1.044, -1.362); force (-2.867, 2.951, -7.685)
C13: at (-3.409, -1.974, -0.611); force (3.150, -2.833, 7.620)
C14: at (-4.540, -2.835, -0.610); force (-2.352, -0.821, 1.012)
C15: at (-2.590, -2.152, 0.577); force (1.425, -1.787, 2.254)
C16: at (-1.297, -1.498, 0.736); force (-3.496, -2.320, 1.418)
H17: at (2.803, 4.344, -0.262); force (0.845, 2.094, -0.041)
H18: at (2.095, 3.040, -1.301); force (1.282, 0.678, 2.769)
H19: at (1.690, 3.317, 0.280); force (-7.329, -1.081, 4.887)
H20: at (3.058, 0.478, -0.756); force (-1.078, 1.513, 1.700)
H21: at (5.069, 0.804, 0.580); force (4.951, 4.465, 0.429)
H22: at (2.709, 0.590, 2.378); force (-0.345, 0.544, -2.094)
H23: at (0.478, 0.178, 2.093); force (-0.871, -0.541, 1.141)
H24: at (-1.442, 0.367, -1.984); force (-0.183, 0.130, -0.051)
H25: at (-3.487, -0.852, -2.372); force (0.953, -0.225, 1.847)
H26: at (-4.839, -3.405, 0.325); force (0.968, 1.162, -0.734)
H27: at (-5.341, -2.205, -0.845); force (-1.851, 0.539, -0.508)
H28: at (-4.497, -3.579, -1.328); force (0.161, -1.367, -1.766)
H29: at (-2.901, -2.995, 1.420); force (0.779, 2.328, -2.368)
H30: at (-0.607, -1.671, 1.559); force (-0.467, -0.308, -0.119)

C=C(C)[C@@H]1CC[C@@H](S)C1=O

Energy above the relaxed shape: 0.281 eV

C1: at (2.500, -1.398, 0.488); force (-1.054, 0.434, 0.439)
C2: at (1.189, -1.037, 0.649); force (2.211, 0.083, -1.501)
C3: at (0.266, -1.753, 1.532); force (-0.553, 0.190, 1.357)
C4: at (0.623, 0.073, -0.210); force (-0.179, 0.631, 0.803)
C5: at (0.153, 1.367, 0.562); force (0.326, -0.482, -1.281)
C6: at (-0.846, 2.037, -0.425); force (1.086, -1.156, 0.676)
C7: at (-1.649, 0.882, -0.929); force (1.184, -1.516, -0.968)
S8: at (-2.483, 1.156, -2.477); force (-0.258, 0.424, -0.555)
C9: at (-0.609, -0.326, -1.022); force (-0.383, 1.989, 0.749)
O10: at (-0.778, -1.339, -1.616); force (-0.230, -0.927, -0.566)
H11: at (2.922, -2.195, 1.108); force (-0.125, 0.293, -0.344)
H12: at (3.171, -0.866, -0.202); force (-0.448, -0.323, 0.372)
H13: at (0.759, -2.518, 2.136); force (-0.050, 0.013, -0.280)
H14: at (-0.207, -1.059, 2.247); force (0.158, -0.127, -0.152)
H15: at (-0.555, -2.176, 0.975); force (-0.187, -0.381, -0.247)
H16: at (1.374, 0.397, -0.942); force (-0.090, -0.131, 0.060)
H17: at (-0.336, 1.117, 1.476); force (-0.516, -0.367, 0.634)
H18: at (1.008, 1.970, 0.840); force (0.104, 0.271, -0.177)
H19: at (-1.461, 2.745, 0.043); force (-0.685, 1.143, 0.626)
H20: at (-0.304, 2.486, -1.228); force (0.343, 0.429, -0.607)
H21: at (-2.369, 0.571, -0.216); force (-0.686, -0.282, 0.930)
H22: at (-2.492, -0.118, -2.869); force (0.033, -0.208, 0.034)

N#C/C=N/OC(=O)Cc1ccc(N)cc1

Energy above the relaxed shape: 10.534 eV

N1: at (-1.639, 0.492, 4.473); force (5.113, 17.479, 27.162)
C2: at (-1.779, -0.038, 3.645); force (-6.247, -18.304, -28.487)
C3: at (-2.230, -0.906, 2.496); force (2.786, 12.152, -2.208)
N4: at (-2.240, -0.218, 1.292); force (1.079, -0.713, 7.688)
O5: at (-2.442, -1.128, 0.440); force (-1.518, -4.498, -3.919)
C6: at (-2.425, -0.723, -0.859); force (3.404, 8.719, 4.301)
O7: at (-2.830, -1.273, -1.732); force (-3.314, -6.028, -6.176)
C8: at (-1.783, 0.744, -1.073); force (6.853, -11.974, -11.473)
C9: at (-0.254, 0.500, -0.959); force (2.220, -1.551, 1.304)
C10: at (0.503, -0.593, -1.732); force (-0.397, 5.714, 2.582)
C11: at (1.969, -0.451, -1.562); force (-10.625, -8.674, -9.703)
C12: at (2.452, 0.234, -0.727); force (6.640, 8.689, 12.023)
N13: at (3.819, 0.213, -0.534); force (5.041, -1.376, 4.389)
C14: at (1.851, 1.117, 0.241); force (-2.197, 2.278, 1.405)
C15: at (0.458, 1.287, 0.161); force (1.004, -3.270, -4.318)
H16: at (-2.368, -1.790, 2.792); force (-1.325, -7.341, 0.855)
H17: at (-2.115, 1.364, -0.549); force (-4.880, 9.742, 7.594)
H18: at (-1.762, 0.895, -2.329); force (-1.244, 0.007, 3.606)
H19: at (0.051, -1.065, -2.591); force (-0.035, -0.306, 0.190)
H20: at (2.448, -1.163, -2.145); force (1.561, -0.858, -0.892)
H21: at (4.102, 0.516, 0.665); force (-1.108, -1.344, -4.934)
H22: at (4.254, -0.791, -0.657); force (-1.176, 2.654, 0.291)
H23: at (2.446, 1.803, 1.081); force (-1.287, -2.234, -2.551)
H24: at (-0.202, 1.951, 0.621); force (-0.346, 1.038, 1.270)

COC(=O)CC(=S)OCS

Energy above the relaxed shape: 4.223 eV

C1: at (-2.712, -1.344, 2.033); force (-0.746, 7.787, 1.691)
O2: at (-2.461, -0.399, 0.885); force (3.894, -2.853, -1.120)
C3: at (-1.053, -0.645, 0.440); force (1.695, -1.947, 7.342)
O4: at (-0.242, -1.258, 1.264); force (-3.962, 2.580, -4.453)
C5: at (-0.639, 0.037, -0.774); force (-8.194, 4.852, 3.720)
C6: at (0.592, 0.234, -1.190); force (8.795, -2.291, -2.632)
S7: at (1.339, -0.725, -2.371); force (-0.887, 0.958, 0.286)
O8: at (1.289, 0.919, -0.342); force (0.528, 2.098, 1.512)
C9: at (2.759, 1.063, -0.405); force (-3.173, 1.743, 0.874)
S10: at (3.295, 2.167, -1.565); force (0.530, 0.418, -3.094)
H11: at (-2.300, -0.759, 2.940); force (0.132, -1.799, -1.309)
H12: at (-2.585, -2.323, 1.962); force (1.507, -3.868, -0.822)
H13: at (-3.740, -1.143, 2.183); force (-1.335, -0.156, -0.111)
H14: at (-1.329, -0.207, -1.444); force (-2.401, -1.435, -3.430)
H15: at (-1.144, 1.296, -0.608); force (1.334, -3.268, -0.022)
H16: at (3.035, 0.138, -0.571); force (1.904, -4.622, -1.020)
H17: at (3.050, 1.337, 0.572); force (0.062, 0.602, 0.947)
H18: at (3.071, 1.297, -2.697); force (0.317, 1.199, 1.640)